Reaction energies, computed (gas phase, 298.15 K, from a machine-learned potential, ±3 kJ/mol)

reaction	type	ΔH (kJ/mol)
CSCCCCCBr -> C=CCCCSC + hydrogen bromide, Br	loss of hydrogen bromide	71
CSCCCCCC#N + chlorine, ClCl -> CSCCCCC(Cl)C#N + hydrogen chloride, Cl	chlorination of a saturated carbon	-100
CSCCCCCC(C)=O + methylamine, CN -> CN=C(C)CCCCCSC + water, O	imine formation with methylamine	4
CSCCCCCC(F)(F)F + hydrogen peroxide, OO -> CS(=O)CCCCCC(F)(F)F + water, O	oxidation of the sulfur atom with hydrogen peroxide	-220
CSCCCCCC1CC1 + methane, C -> CCCC1CC1 + CCCSC	exchange of groups with methane	10
CSCCCCCC=O + water, O -> CSCCCCCC(O)O	hydration of the carbonyl group	-28